## Calculated bond strengths (isolated molecules, 298.15 K, some bonds left out, ±2 kJ/mol)

### O=C(O)C(Br)CO

bond: radicals formed; bond dissociation enthalpy (kJ/mol)
O-H: [O]C(=O)C(Br)CO + hydrogen atom, [H]; 467.8
C-O: O=[C]C(Br)CO + hydroxyl radical, [OH]; 462.7
O-H: [O]CC(Br)C(=O)O + hydrogen atom, [H]; 450.7
C-O: [CH2]C(Br)C(=O)O + hydroxyl radical, [OH]; 392.2
C-H: O=C(O)[C](Br)CO + hydrogen atom, [H]; 388.8
C-C: O=[C]O + OC[CH]Br; 376.4
C-C: O=C(O)[CH]Br + [CH2]O; 344.9
C-Br: O=C(O)[CH]CO + bromine atom, [Br]; 263.5

### CN(C)c1cccc(C(=O)NCC(=O)O)c1

C-H: CN(C)c1c[c]cc(C(=O)NCC(=O)O)c1 + hydrogen atom, [H]; 470.4
C-H: CN(C)c1cc[c]c(C(=O)NCC(=O)O)c1 + hydrogen atom, [H]; 469.7
C-H: CN(C)c1[c]ccc(C(=O)NCC(=O)O)c1 + hydrogen atom, [H]; 466.4
O-H: CN(C)c1cccc(C(=O)NCC([O])=O)c1 + hydrogen atom, [H]; 465.6
C-O: CN(C)c1cccc(C(=O)NC[C]=O)c1 + hydroxyl radical, [OH]; 463.9
C-H: CN(C)c1[c]c(C(=O)NCC(=O)O)ccc1 + hydrogen atom, [H]; 461.4
N-H: CN(C)c1cccc(C(=O)[N]CC(=O)O)c1 + hydrogen atom, [H]; 451.7
C-C: CN(C)c1c[c]ccc1 + O=[C]NCC(=O)O; 429.4
C-N: CN(C)c1cccc([C]=O)c1 + [NH]CC(=O)O; 404.8
C-N: C[N]C + O=C(O)CNC(=O)c1c[c]ccc1; 399.1
C-N: CN(C)c1cccc(C([NH])=O)c1 + [CH2]C(=O)O; 379.6
C-H: [CH2]N(C)c1cccc(C(=O)NCC(=O)O)c1 + hydrogen atom, [H]; 377.1
C-C: [CH2]NC(=O)c1cccc(N(C)C)c1 + O=[C]O; 359.3
C-H: CN(C)c1cccc(C(=O)N[CH]C(=O)O)c1 + hydrogen atom, [H]; 347.6
C-N: methyl radical, [CH3] + C[N]c1cccc(C(=O)NCC(=O)O)c1; 295.6

### CP(C)OCc1ccn[nH]1

C-H: CP(C)OCc1[c]cn[nH]1 + hydrogen atom, [H]; 500.4
C-H: CP(C)OCc1c[c]n[nH]1 + hydrogen atom, [H]; 486.4
C-C: [CH2]OP(C)C + [c]1ccn[nH]1; 448.0
N-H: CP(C)OCC1=CC=N[N]1 + hydrogen atom, [H]; 447.7
C-H: [CH2]P(C)OCc1ccn[nH]1 + hydrogen atom, [H]; 413.5
O-P: C[P]C + [O]Cc1ccn[nH]1; 362.3
C-H: CP(C)O[CH]c1ccn[nH]1 + hydrogen atom, [H]; 351.1
C-P: methyl radical, [CH3] + C[P]OCc1ccn[nH]1; 302.9
C-O: CP(C)[O] + [CH2]c1ccn[nH]1; 177.1

### CN(C)COC(=O)c1cccc(C(=O)O)c1

C-H: CN(C)COC(=O)c1[c]c(C(=O)O)ccc1 + hydrogen atom, [H]; 480.9
C-H: CN(C)COC(=O)c1[c]ccc(C(=O)O)c1 + hydrogen atom, [H]; 477.0
C-H: CN(C)COC(=O)c1cc[c]c(C(=O)O)c1 + hydrogen atom, [H]; 476.8
C-H: CN(C)COC(=O)c1c[c]cc(C(=O)O)c1 + hydrogen atom, [H]; 474.0
C-O: CN(C)COC(=O)c1cccc([C]=O)c1 + hydroxyl radical, [OH]; 459.1
O-H: CN(C)COC(=O)c1cccc(C([O])=O)c1 + hydrogen atom, [H]; 458.5
C-C: CN(C)COC(=O)c1c[c]ccc1 + O=[C]O; 446.6
C-C: CN(C)CO[C]=O + O=C(O)c1c[c]ccc1; 443.1
C-O: CN(C)C[O] + O=[C]c1cccc(C(=O)O)c1; 422.5
C-H: CN(C)[CH]OC(=O)c1cccc(C(=O)O)c1 + hydrogen atom, [H]; 401.1
C-H: [CH2]N(C)COC(=O)c1cccc(C(=O)O)c1 + hydrogen atom, [H]; 393.0
C-O: [CH2]N(C)C + [O]C(=O)c1cccc(C(=O)O)c1; 361.9
C-N: C[N]C + [CH2]OC(=O)c1cccc(C(=O)O)c1; 351.2
C-N: methyl radical, [CH3] + C[N]COC(=O)c1cccc(C(=O)O)c1; 343.8

### COC(=O)C1C=CCCC1

C-H: COC(=O)C1[C]=CCCC1 + hydrogen atom, [H]; 462.4
C-H: COC(=O)C1C=[C]CCC1 + hydrogen atom, [H]; 456.5
C-H: COC(=O)C1[CH]CCC=C1 + hydrogen atom, [H]; 419.0
C-O: methoxy radical, C[O] + O=[C]C1C=CCCC1; 416.7
C-H: [CH2]OC(=O)C1C=CCCC1 + hydrogen atom, [H]; 415.6
C-H: COC(=O)C1C=CC[CH]C1 + hydrogen atom, [H]; 415.1
C-O: methyl radical, [CH3] + [O]C(=O)C1C=CCCC1; 365.6
C-H: COC(=O)C1C=C[CH]CC1 + hydrogen atom, [H]; 352.4
C-H: COC(=O)[C]1C=CCCC1 + hydrogen atom, [H]; 326.9
C-C: CO[C]=O + [CH]1C=CCCC1; 323.1

### CC(=O)Nc1cccc(NCN(C)C)c1

C-H: CC(=O)Nc1[c]ccc(NCN(C)C)c1 + hydrogen atom, [H]; 477.0
C-H: CC(=O)Nc1cc[c]c(NCN(C)C)c1 + hydrogen atom, [H]; 473.9
C-H: CC(=O)Nc1c[c]cc(NCN(C)C)c1 + hydrogen atom, [H]; 470.4
C-H: CC(=O)Nc1[c]c(NCN(C)C)ccc1 + hydrogen atom, [H]; 470.3
C-N: CC([NH])=O + CN(C)CNc1c[c]ccc1; 458.9
C-N: CC(=O)Nc1c[c]ccc1 + CN(C)C[NH]; 424.3
C-H: [CH2]C(=O)Nc1cccc(NCN(C)C)c1 + hydrogen atom, [H]; 409.2
N-H: CC(=O)[N]c1cccc(NCN(C)C)c1 + hydrogen atom, [H]; 397.0
C-H: [CH2]N(C)CNc1cccc(NC(C)=O)c1 + hydrogen atom, [H]; 386.2
C-H: CC(=O)Nc1cccc(N[CH]N(C)C)c1 + hydrogen atom, [H]; 377.6
N-H: CC(=O)Nc1cccc([N]CN(C)C)c1 + hydrogen atom, [H]; 372.4
C-C: methyl radical, [CH3] + CN(C)CNc1cccc(N[C]=O)c1; 365.5
C-N: acetyl radical, C[C]=O + CN(C)CNc1cccc([NH])c1; 347.3
C-N: C[N]CNc1cccc(NC(C)=O)c1 + methyl radical, [CH3]; 329.5
C-N: [CH2]Nc1cccc(NC(C)=O)c1 + C[N]C; 305.3
C-N: CC(=O)Nc1cccc([NH])c1 + [CH2]N(C)C; 284.3

### CC1CC1OC(F)(F)F

C-F: CC1CC1O[C](F)F + fluorine atom, [F]; 536.7
C-H: CC1[CH]C1OC(F)(F)F + hydrogen atom, [H]; 457.4
C-O: CC1[CH]C1 + [O]C(F)(F)F; 448.1
C-H: CC1C[C]1OC(F)(F)F + hydrogen atom, [H]; 446.5
C-H: C[C]1CC1OC(F)(F)F + hydrogen atom, [H]; 444.0
C-C: methyl radical, [CH3] + FC(F)(F)OC1[CH]C1; 416.3
C-H: [CH2]C1CC1OC(F)(F)F + hydrogen atom, [H]; 414.6
C-O: CC1CC1[O] + F[C](F)F; 381.3

### C=CC(NC=Cc1ccc(Cl)cc1)S(C)(=O)=O

C-C: [CH]=CNC(C=C)S(C)(=O)=O + Clc1cc[c]cc1; 493.7
C-H: C=CC(NC=Cc1c[c]c(Cl)cc1)S(C)(=O)=O + hydrogen atom, [H]; 478.2
C-H: [CH]=CC(NC=Cc1ccc(Cl)cc1)S(C)(=O)=O + hydrogen atom, [H]; 465.4
C-H: C=[C]C(NC=Cc1ccc(Cl)cc1)S(C)(=O)=O + hydrogen atom, [H]; 462.1
C-H: C=CC(NC=Cc1[c]cc(Cl)cc1)S(C)(=O)=O + hydrogen atom, [H]; 458.8
C-H: C=CC(N[C]=Cc1ccc(Cl)cc1)S(C)(=O)=O + hydrogen atom, [H]; 448.9
C-H: C=CC(NC=[C]c1ccc(Cl)cc1)S(C)(=O)=O + hydrogen atom, [H]; 437.7
C-H: [CH2]S(=O)(=O)C(C=C)NC=Cc1ccc(Cl)cc1 + hydrogen atom, [H]; 437.3
C-N: C=CC([NH])S(C)(=O)=O + [CH]=Cc1ccc(Cl)cc1; 414.1
C-Cl: C=CC(NC=Cc1cc[c]cc1)S(C)(=O)=O + chlorine atom, [Cl]; 406.8
C-C: vinyl radical, [CH]=C + CS(=O)(=O)[CH]NC=Cc1ccc(Cl)cc1; 366.4
C-H: C=C[C](NC=Cc1ccc(Cl)cc1)S(C)(=O)=O + hydrogen atom, [H]; 327.7
N-H: C=CC([N]C=Cc1ccc(Cl)cc1)S(C)(=O)=O + hydrogen atom, [H]; 326.5
C-N: C=C[CH]S(C)(=O)=O + [NH]C=Cc1ccc(Cl)cc1; 222.0
C-S: C=C[CH]NC=Cc1ccc(Cl)cc1 + C[S](=O)=O; 204.4